# Computed isomers (gas phase, 298.15 K)

## C8H9F2N (±0.2 kcal/mol)

isomer: enthalpy above the lowest of these (kcal/mol)
N#CC/C=C\[C@@H]1C[C@@H]1C(F)F: 1.7
N#CC/C=C/[C@@H]1C[C@@H]1C(F)F: 1.0
N#CC/C=C\[C@@H]1C[C@H]1C(F)F: 0.1
N#CC/C=C/[C@@H]1C[C@H]1C(F)F: 0.0

## C7H9ClO2 (±0.2 kcal/mol)

C=C(C)C(=O)/C=C/[C@@H](O)Cl: 0.0
C=C(C)C(=O)/C=C\[C@@H](O)Cl: 0.0

## C16H22N6OS (±1 kcal/mol)

ON[C@@]1(/C=N/c2cnsn2)CCNC[C@@H]1CCCc1ccccn1: 63.3
CN/C(=C\c1cscn1)CCNc1ccc(N(C)N)c(C(N)=O)c1: 34.5
NCc1ccccc1C[C@@H](Cc1nnn[nH]1)C(=O)N[C@@H]1CCCS1: 14.9
O=C(NC1CCCC1)n1ncnc1CC[C@@H]1CNCc2nscc21: 0.0